# Computed reaction energies (isolated molecules, 298.15 K, ±0.04 eV)

reaction,ΔH (eV)
O=C1CCC(Cc2ccccc2)CC1CO + O[N+](=O)[O-] (nitric acid) ⇌ O=C1CCC(Cc2ccc([N+](=O)[O-])cc2)CC1CO + O (water),-1.322
O=C1CCC(Cc2ccccc2)CC1CO + C (methane) ⇌ CC1CCC(=O)C(CO)C1 + Cc1ccccc1 (toluene),0.141
O=C1CCC(Cc2ccccc2)CC1CO + CN (methylamine) ⇌ CN=C1CCC(Cc2ccccc2)CC1CO + O (water),0.083
O=C1CCC(Cc2ccccc2)CC1CO + [H][H] (hydrogen) ⇌ OCC1CC(Cc2ccccc2)CCC1O,-0.621
O=C1CCC(Cc2ccccc2)CC1CO + ClCl (chlorine) ⇌ O=C1CCC(Cc2ccccc2Cl)CC1CO + Cl (hydrogen chloride),-1.301
O=C1CCC(Cc2ccccc2)CC1CO + ClCl (chlorine) ⇌ O=C1CCC(Cc2ccccc2)C(Cl)C1CO + Cl (hydrogen chloride),-1.339
O=C1CCC(Cc2ccccc2)CC1CO + O (water) ⇌ OCC1CC(Cc2ccccc2)CCC1(O)O,-0.300